# Heats of reaction (computed, gas phase, 298.15 K, machine-learned potential, ±4 kJ/mol)

reaction: heat of reaction (kJ/mol) | ΔG (kJ/mol)
CN(c1cccnn1)C1CCCCCN1 + chlorine, ClCl → CN(c1nnccc1Cl)C1CCCCCN1 + hydrogen chloride, Cl: -102 | -96
CN(c1cccnn1)C1CCCCCN1 + chlorine, ClCl → CN(c1cc(Cl)cnn1)C1CCCCCN1 + hydrogen chloride, Cl: -113 | -109